## Effects of one substituent, calculated (gas phase, 298.15 K, from a machine-learned potential, ±0.5 kcal/mol)

### Bond dissociation enthalpy

substituent: molecule; product; bond dissociation enthalpy (kcal/mol)
- dimethylamino: CN(C)c1cccc(NC(=O)CC=O)c1; CN(C)c1cccc(NC(=O)[CH]C=O)c1 + [H]; 89.2
- tert-butyl: CC(C)(C)c1cccc(NC(=O)CC=O)c1; CC(C)(C)c1cccc(NC(=O)[CH]C=O)c1 + [H]; 89.3
- ethyl: CCc1cccc(NC(=O)CC=O)c1; CCc1cccc(NC(=O)[CH]C=O)c1 + [H]; 89.3
- methyl: Cc1cccc(NC(=O)CC=O)c1; Cc1cccc(NC(=O)[CH]C=O)c1 + [H]; 89.3
- methoxy: COc1cccc(NC(=O)CC=O)c1; COc1cccc(NC(=O)[CH]C=O)c1 + [H]; 89.3
- vinyl: C=Cc1cccc(NC(=O)CC=O)c1; C=Cc1cccc(NC(=O)[CH]C=O)c1 + [H]; 89.4
- hydroxymethyl: O=CCC(=O)Nc1cccc(CO)c1; O=C[CH]C(=O)Nc1cccc(CO)c1 + [H]; 89.4
- methoxycarbonyl: COC(=O)c1cccc(NC(=O)CC=O)c1; COC(=O)c1cccc(NC(=O)[CH]C=O)c1 + [H]; 89.6
- carbamoyl: NC(=O)c1cccc(NC(=O)CC=O)c1; NC(=O)c1cccc(NC(=O)[CH]C=O)c1 + [H]; 89.6
- carboxy: O=CCC(=O)Nc1cccc(C(=O)O)c1; O=C[CH]C(=O)Nc1cccc(C(=O)O)c1 + [H]; 89.6
- formyl: O=CCC(=O)Nc1cccc(C=O)c1; O=C[CH]C(=O)Nc1cccc(C=O)c1 + [H]; 89.7
- nitro: O=CCC(=O)Nc1cccc([N+](=O)[O-])c1; O=C[CH]C(=O)Nc1cccc([N+](=O)[O-])c1 + [H]; 89.9

substituent: molecule; product; bond dissociation enthalpy (kcal/mol)
- vinyl: C=CCOP(=O)(O)O; [CH2]C=C + [O]P(=O)(O)O; 77.8
- propynyl: CC#CCOP(=O)(O)O; [CH2]C#CC + [O]P(=O)(O)O; 78.9
- 4-chlorophenyl: O=P(O)(O)OCc1ccc(Cl)cc1; [O]P(=O)(O)O + [CH2]c1ccc(Cl)cc1; 80.1
- 4-pyridyl: O=P(O)(O)OCc1ccncc1; [O]P(=O)(O)O + [CH2]c1ccncc1; 80.3
- acetamido: CC(=O)NCOP(=O)(O)O; [CH2]NC(C)=O + [O]P(=O)(O)O; 93.8
- isopropyl: CC(C)COP(=O)(O)O; [CH2]C(C)C + [O]P(=O)(O)O; 94.3
- cyanomethyl: N#CCCOP(=O)(O)O; [CH2]CC#N + [O]P(=O)(O)O; 94.6
- methoxy: COCOP(=O)(O)O; [CH2]OC + [O]P(=O)(O)O; 95.0
- methylsulfinyl: CS(=O)COP(=O)(O)O; [CH2]S(C)=O + [O]P(=O)(O)O; 97.3
- 2-oxopropyl: CC(=O)CCOP(=O)(O)O; [CH2]CC(C)=O + [O]P(=O)(O)O; 97.6
- acetoxy: CC(=O)OCOP(=O)(O)O; [CH2]OC(C)=O + [O]P(=O)(O)O; 97.7
- 2-hydroxyethyl: O=P(O)(O)OCCCO; [O]P(=O)(O)O + [CH2]CCO; 98.5

### Proton affinity

substituent: molecule; product; proton affinity (kcal/mol)
- cyano: N#CCOCF; N#CC[OH+]CF; 163.4
- trifluoromethyl: FCOCC(F)(F)F; FC[OH+]CC(F)(F)F; 167.8
- mercapto: FCOCS; FC[OH+]CS; 178.6
- hydroxy: OCOCF; OC[OH+]CF; 179.6
- methyl: CCOCF; CC[OH+]CF; 183.0
- carboxy: O=C(O)COCF; O=C(O)C[OH+]CF; 184.0
- ethyl: CCCOCF; CCC[OH+]CF; 184.3
- vinyl: C=CCOCF; C=CC[OH+]CF; 184.9
- isopropyl: CC(C)COCF; CC(C)C[OH+]CF; 186.2
- tert-butyl: CC(C)(C)COCF; CC(C)(C)C[OH+]CF; 186.9
- cyclopropyl: FCOCC1CC1; FC[OH+]CC1CC1; 187.5
- phenyl: FCOCc1ccccc1; FC[OH+]Cc1ccccc1; 188.8